## Calculated geometry (isolated molecules, Å, at the energy minimum)

18
C6H6ClNO4
H 2.0974 -0.3211 0.6126
C 0.9088 0.8827 1.8917
C 0.2726 0.1507 -0.3971
O 0.3718 1.9464 1.7163
O -2.8353 -0.0927 -2.1453
C 1.0417 -0.1986 0.8574
H 1.3496 1.2701 3.6619
H 0.6411 1.1087 -0.7752
C 0.4953 -0.8515 -1.5196
N -0.6924 -0.9358 -2.2262
O 1.4754 0.5288 3.0559
Cl -1.9706 -0.7766 0.9327
H 0.7090 -1.1411 1.2882
C -1.2499 0.2788 -0.3122
H -1.5963 1.2848 -0.1106
C -1.7465 -0.2370 -1.6628
H -0.7833 -1.4599 -3.0817
O 1.5115 -1.4367 -1.7860

Structure: O=C(O)C[C@H]1C(=O)NC(=O)[C@H]1Cl

18
C6H6ClNO4
O -0.5150 -0.6441 3.2971
H -0.5232 -1.5372 0.6159
O -1.1785 -0.2796 -2.9954
H 0.9746 -1.1009 -1.7750
C 0.5659 -0.1565 -1.4142
H -0.5475 1.8446 2.4418
H 1.0258 0.6360 -2.0042
O 0.3305 2.4230 0.0268
C 0.3313 -1.0049 1.0245
C -0.9123 -0.1323 -1.6898
H -2.1389 -0.2426 -3.0915
N -0.1613 1.1189 1.8596
C -0.1630 -0.2124 2.2356
C 0.3189 1.3590 0.5875
O -1.7683 -0.0002 -0.8519
C 0.8736 0.0442 0.0563
Cl 1.5310 -2.2183 1.4957
H 1.9564 0.1032 0.1812

Structure: O=C(O)C[C@H]1C(=O)NC(=O)[C@@H]1Cl

14
C4H6N2OS
H -0.1016 2.2018 0.4259
H 1.8827 -0.3441 1.2362
N -0.5923 1.3487 0.1854
S -2.6556 -1.0810 0.9388
O -0.1958 -0.8706 -0.1869
N 3.0936 -0.3311 -1.6652
H -1.6563 -1.9802 -0.9943
C 1.6878 0.3642 0.4311
C 0.2050 0.3660 0.1357
C 2.4725 -0.0336 -0.7378
C -1.5816 -1.0182 -0.5002
H -2.6719 0.2408 1.1384
H 2.0049 1.3525 0.7543
H -1.8912 -0.2152 -1.1613

Structure: N#CCC(=N)OCS

18
C7H8BFS
S -1.0007 3.4037 -0.6818
B -0.0143 2.0348 -1.2470
H -1.8550 0.2918 0.9254
C 0.8878 -1.0462 -0.5270
H -0.3873 0.2455 -2.4728
H 2.2137 -2.4675 0.4201
C -0.7110 0.6519 -1.5134
C -0.5453 -1.1214 1.8552
H -1.0861 -1.1663 2.7886
H -1.7991 0.7200 -1.5268
H 1.4490 -1.0193 -1.4516
C -0.2642 -0.2695 -0.4001
H 1.1609 2.1650 -1.3629
C 0.5972 -1.8805 1.6859
C -0.9658 -0.3130 0.8052
H -0.0195 4.2951 -0.5036
F 1.0133 -2.6651 2.6952
C 1.3264 -1.8592 0.5117

Structure: Fc1ccc(CBS)cc1

27
C12H12FNO
H 0.1761 2.9511 2.2135
C 0.1117 2.0600 1.6123
H 4.2314 -2.5656 -0.4950
C 1.1107 1.0641 1.4506
C 0.3920 -2.2177 -0.2934
H -3.0576 1.3303 -2.2923
C 2.3347 -3.4886 -0.8302
O -2.8681 1.2244 -1.3592
H -1.8683 3.0465 -1.3038
H -0.6845 -2.1513 -0.2136
H -3.5905 3.1055 -0.8662
C 0.5988 0.0929 0.6155
C 3.1597 -2.4532 -0.4281
H 2.0794 1.0405 1.9194
H -2.2905 3.2976 1.1647
H -1.2631 0.0557 -0.4154
F 2.8908 -4.6221 -1.2929
H 3.2104 -0.4544 0.3290
C -2.3090 2.3250 0.6738
H 0.3476 -4.2264 -1.0880
C -0.9834 1.6735 0.8744
C 2.5793 -1.2816 0.0364
H -3.1025 1.7386 1.1437
C 0.9578 -3.3928 -0.7739
C -2.6726 2.5189 -0.7856
N -0.6796 0.4730 0.2894
C 1.1892 -1.1439 0.1148

Structure: OCCc1ccc(-c2ccc(F)cc2)[nH]1

22
C5H12N2O3
H -0.1197 -0.3313 -2.1549
H 1.9657 0.8287 0.5427
O -2.4797 -0.1634 -0.6030
O -1.2768 -1.9526 -0.0899
H 1.4274 -1.6473 2.8818
C 1.6161 -0.1908 0.6883
C -0.0804 -0.1259 -1.0776
C 0.4856 -1.3320 2.4237
H -1.3515 2.9356 -1.4019
H 2.4618 -0.8072 1.0021
H 1.0054 -1.7147 -0.5033
C -0.0856 1.3918 -0.9113
H -1.0635 1.9224 -2.6421
O 0.6614 -0.1085 1.7289
N 1.1475 -0.7148 -0.5700
H -0.2038 1.6458 0.1408
H -2.2981 0.7162 -1.0123
N -1.2228 1.9634 -1.6438
C -1.3298 -0.8274 -0.5154
H 0.1102 -2.1154 1.7659
H 0.8777 1.7764 -1.2525
H -0.2469 -1.1491 3.2041

Structure: COCN[C@H](CN)C(=O)O